Tautomeric equilibria (calculated, gas phase, 298.15 K, machine-learned potential, ±0.7 kcal/mol)

{"tautomer_a": "CC(=O)OC1CCC(C(F)(F)F)CC1CO", "tautomer_b": "C=C(O)OC1CCC(C(F)(F)F)CC1CO", "delta_h_a_to_b_kcal_per_mol": 26.7, "delta_g_a_to_b_kcal_per_mol": 27.3}